## Reaction thermochemistry (calculated, isolated molecules, 298.15 K, ±0.4 to 0.9 kcal/mol)

| reaction | type | heat of reaction (kcal/mol) | Gibbs energy of reaction (kcal/mol) |
| --- | --- | --- | --- |
| CC(C)c1onc([N+](=O)[O-])c1Cl + Cl = CC(C)c1cc([N+](=O)[O-])no1 + ClCl | reverse of the chlorination of the aromatic ring | 21.2 | 20.7 |
| CC(C)c1onc([N+](=O)[O-])c1[N+](=O)[O-] + O = CC(C)c1cc([N+](=O)[O-])no1 + O[N+](=O)[O-] | reverse of the nitration of the aromatic ring with nitric acid | 17.7 | 16.3 |
| CC + CCc1cc([N+](=O)[O-])no1 = CC(C)c1cc([N+](=O)[O-])no1 + C | reverse of the exchange of groups with methane | -4.4 | -3.2 |
| CC(CCl)c1cc([N+](=O)[O-])no1 + Cl = CC(C)c1cc([N+](=O)[O-])no1 + ClCl | reverse of the chlorination of a saturated carbon | 27.2 | 26.4 |
| CC(C)c1cc(N)no1 + 2 O = CC(C)c1cc([N+](=O)[O-])no1 + 3 [H][H] | reverse of the reduction of the nitro group with hydrogen | 118.6 | 115.4 |
| CC(C)(Cl)c1cc([N+](=O)[O-])no1 + Cl = CC(C)c1cc([N+](=O)[O-])no1 + ClCl | reverse of the chlorination of a saturated carbon | 28.9 | 27.9 |
| CCC + Cc1cc([N+](=O)[O-])no1 = CC(C)c1cc([N+](=O)[O-])no1 + C | reverse of the exchange of groups with methane | -4.2 | -2.0 |
| CC(O)(O)O + Cl = CC(O)(O)Cl + O | reverse of the exchange of chlorine for hydroxyl | 3.0 | 2.8 |
| C=C(O)Cl + O = CC(O)(O)Cl | reverse of the loss of water | -21.3 | -9.6 |
| OC(O)(Cl)CCl + Cl = CC(O)(O)Cl + ClCl | reverse of the chlorination of a saturated carbon | 26.0 | 25.4 |
| CC + OC(O)Cl = CC(O)(O)Cl + C | reverse of the exchange of groups with methane | -8.9 | -7.7 |
| C=C(O)O + Cl = CC(O)(O)Cl | reverse of the loss of hydrogen chloride | -17.9 | -7.0 |
| CC(=O)Oc1cccc(C(C)C)n1 = CC(=O)Oc1cccc(C2CC2)n1 + [H][H] | reverse of the opening of the three-membered ring with hydrogen | 35.5 | 27.6 |
| CC(=O)O + Oc1cccc(C2CC2)n1 = CC(=O)Oc1cccc(C2CC2)n1 + O | reverse of the hydrolysis of the C(=O)-O bond | 5.0 | 6.2 |
| CC(=O)Oc1ccc([N+](=O)[O-])c(C2CC2)n1 + O = CC(=O)Oc1cccc(C2CC2)n1 + O[N+](=O)[O-] | reverse of the nitration of the aromatic ring with nitric acid | 25.4 | 23.9 |
| O=C(CCl)Oc1cccc(C2CC2)n1 + Cl = CC(=O)Oc1cccc(C2CC2)n1 + ClCl | reverse of the chlorination of a saturated carbon | 22.9 | 22.0 |
| CCCc1cccc(OC(C)=O)n1 = CC(=O)Oc1cccc(C2CC2)n1 + [H][H] | reverse of the opening of the three-membered ring with hydrogen | 33.9 | 26.5 |
| CC(=O)Oc1cc(Cl)cc(C2CC2)n1 + Cl = CC(=O)Oc1cccc(C2CC2)n1 + ClCl | reverse of the chlorination of the aromatic ring | 29.1 | 28.6 |
| CC(=O)Oc1nc(C2CC2)ccc1[N+](=O)[O-] + O = CC(=O)Oc1cccc(C2CC2)n1 + O[N+](=O)[O-] | reverse of the nitration of the aromatic ring with nitric acid | 25.8 | 23.8 |
| CC(=O)Oc1nc(C2CC2)ccc1Cl + Cl = CC(=O)Oc1cccc(C2CC2)n1 + ClCl | reverse of the chlorination of the aromatic ring | 27.4 | 26.8 |
| CC(O)(O)C=N = CC(=O)C=N + O | reverse of the hydration of the carbonyl group | 6.8 | -5.3 |
| CC(C=N)=NO + O = CC(=O)C=N + NO | reverse of the oxime formation | 11.8 | 9.9 |
| CC(O)(C#N)C=N = CC(=O)C=N + C#N | reverse of the addition of hydrogen cyanide to the carbonyl group | 11.9 | 0.1 |
| CN=C(C)C=N + O = CC(=O)C=N + CN | reverse of the imine formation with methylamine | 4.0 | 2.8 |
| COC(C)(O)C=N = CC(=O)C=N + CO | reverse of the addition of methanol to the carbonyl group | 10.7 | -2.8 |
| CC + N=CC=O = CC(=O)C=N + C | reverse of the exchange of groups with methane | -10.5 | -10.2 |
| N=CC(=O)CCl + Cl = CC(=O)C=N + ClCl | reverse of the chlorination of a saturated carbon | 23.7 | 23.1 |
| CC(=O)CN = CC(=O)C=N + [H][H] | reverse of the hydrogenation of the C=N bond | 24.7 | 16.8 |